Computed conformers (gas phase, atoms numbered as in the SMILES, hydrogens last, ±0.1 kcal/mol)

C=CCNC(=O)OCC=O:

conformer: shape | ΔE (kcal/mol)
1: C1-C2-C3-N4 -123°; C2-C3-N4-C5 -86°; C3-N4-C5-O6 -12°; N4-C5-O7-C8 -172°; C5-O7-C8-C9 74° | 0.00
2: C1-C2-C3-N4 120°; C2-C3-N4-C5 101°; C3-N4-C5-O6 8°; N4-C5-O7-C8 179°; C5-O7-C8-C9 68° | 0.23
3: C1-C2-C3-N4 121°; C2-C3-N4-C5 90°; C3-N4-C5-O6 10°; N4-C5-O7-C8 -176°; C5-O7-C8-C9 -70° | 0.26
4: C1-C2-C3-N4 122°; C2-C3-N4-C5 146°; C3-N4-C5-O6 -8°; N4-C5-O7-C8 -173°; C5-O7-C8-C9 75° | 0.35
5: C1-C2-C3-N4 -1°; C2-C3-N4-C5 84°; C3-N4-C5-O6 -173°; N4-C5-O7-C8 173°; C5-O7-C8-C9 -76° | 1.62

C=CCNC(=O)OCCN:

1: C1-C2-C3-N4 -5°; C2-C3-N4-C5 92°; C3-N4-C5-O6 13°; N4-C5-O7-C8 -175°; C5-O7-C8-C9 101° | 0.00
2: C1-C2-C3-N4 121°; C2-C3-N4-C5 105°; C3-N4-C5-O6 7°; N4-C5-O7-C8 -180°; C5-O7-C8-C9 -101° | 0.12
3: C1-C2-C3-N4 120°; C2-C3-N4-C5 88°; C3-N4-C5-O6 12°; N4-C5-O7-C8 -176°; C5-O7-C8-C9 85° | 0.14
4: C1-C2-C3-N4 -121°; C2-C3-N4-C5 -127°; C3-N4-C5-O6 1°; N4-C5-O7-C8 -178°; C5-O7-C8-C9 84° | 0.27
5: C1-C2-C3-N4 -112°; C2-C3-N4-C5 79°; C3-N4-C5-O6 15°; N4-C5-O7-C8 -180°; C5-O7-C8-C9 -99° | 0.60

C=CCNC(=O)OCCO:

1: C1-C2-C3-N4 5°; C2-C3-N4-C5 -92°; C3-N4-C5-O6 -14°; N4-C5-O7-C8 172°; C5-O7-C8-C9 76°; hydrogen bond O10-H···O6 1.88 Å | 0.00
2: C1-C2-C3-N4 -4°; C2-C3-N4-C5 93°; C3-N4-C5-O6 8°; N4-C5-O7-C8 175°; C5-O7-C8-C9 77°; hydrogen bond O10-H···O6 1.88 Å | 0.11
3: C1-C2-C3-N4 2°; C2-C3-N4-C5 -80°; C3-N4-C5-O6 169°; N4-C5-O7-C8 -174°; C5-O7-C8-C9 -75°; hydrogen bond O10-H···O6 1.87 Å | 1.04
4: C1-C2-C3-N4 121°; C2-C3-N4-C5 98°; C3-N4-C5-O6 10°; N4-C5-O7-C8 -177°; C5-O7-C8-C9 86° | 1.22
5: C1-C2-C3-N4 121°; C2-C3-N4-C5 139°; C3-N4-C5-O6 -4°; N4-C5-O7-C8 178°; C5-O7-C8-C9 -174° | 1.42

C=CCNC(=O)OCCl:

1: C1-C2-C3-N4 -4°; C2-C3-N4-C5 78°; C3-N4-C5-O6 -166°; N4-C5-O7-C8 -173°; C5-O7-C8-Cl9 85° | 0.00
2: C1-C2-C3-N4 4°; C2-C3-N4-C5 -94°; C3-N4-C5-O6 -10°; N4-C5-O7-C8 178°; C5-O7-C8-Cl9 179° | 0.83
3: C1-C2-C3-N4 119°; C2-C3-N4-C5 108°; C3-N4-C5-O6 7°; N4-C5-O7-C8 -179°; C5-O7-C8-Cl9 -179° | 0.88
4: C1-C2-C3-N4 -116°; C2-C3-N4-C5 82°; C3-N4-C5-O6 11°; N4-C5-O7-C8 -179°; C5-O7-C8-Cl9 -174° | 1.55
5: C1-C2-C3-N4 2°; C2-C3-N4-C5 -81°; C3-N4-C5-O6 166°; N4-C5-O7-C8 -179°; C5-O7-C8-Cl9 179° | 1.88

C=CCNC(=O)OCN(C)C:

1: C1-C2-C3-N4 -3°; C2-C3-N4-C5 90°; C3-N4-C5-O6 11°; N4-C5-O7-C8 179°; C5-O7-C8-N9 -99° | 0.00
2: C1-C2-C3-N4 -111°; C2-C3-N4-C5 80°; C3-N4-C5-O6 13°; N4-C5-O7-C8 -174°; C5-O7-C8-N9 99° | 0.95
3: C1-C2-C3-N4 -5°; C2-C3-N4-C5 94°; C3-N4-C5-O6 12°; N4-C5-O7-C8 -176°; C5-O7-C8-N9 -178° | 1.05
4: C1-C2-C3-N4 -120°; C2-C3-N4-C5 -106°; C3-N4-C5-O6 -9°; N4-C5-O7-C8 177°; C5-O7-C8-N9 180° | 1.09
5: C1-C2-C3-N4 -2°; C2-C3-N4-C5 76°; C3-N4-C5-O6 -164°; N4-C5-O7-C8 -179°; C5-O7-C8-N9 176° | 1.70

C=CCNC(=O)OCNC(C)=O:

1: C1-C2-C3-N4 121°; C2-C3-N4-C5 108°; C3-N4-C5-O6 6°; N4-C5-O7-C8 -180°; C5-O7-C8-N9 69° | 0.00
2: C1-C2-C3-N4 121°; C2-C3-N4-C5 117°; C3-N4-C5-O6 3°; N4-C5-O7-C8 -180°; C5-O7-C8-N9 68° | 0.02
3: C1-C2-C3-N4 -115°; C2-C3-N4-C5 81°; C3-N4-C5-O6 12°; N4-C5-O7-C8 -177°; C5-O7-C8-N9 -68° | 0.60
4: C1-C2-C3-N4 -6°; C2-C3-N4-C5 91°; C3-N4-C5-O6 13°; N4-C5-O7-C8 179°; C5-O7-C8-N9 178° | 3.38
5: C1-C2-C3-N4 -5°; C2-C3-N4-C5 97°; C3-N4-C5-O6 9°; N4-C5-O7-C8 -177°; C5-O7-C8-N9 -179° | 4.18